**Calculated tautomeric equilibria (gas phase, 298.15 K, machine-learned potential, ±3 kJ/mol)**

tautomer A,tautomer B,ΔH (A to B) (kJ/mol),ΔG (A to B) (kJ/mol),B at equilibrium (%)
CCc1cccc(C(O)=CC(F)(F)F)c1,CCc1cccc(C(=O)CC(F)(F)F)c1,-37,-37,>99